Bond lengths and angles of C1CC[C@@H]2CO[C@H]3CNC[C@]23OC1, computed (gas phase, atoms numbered as in the SMILES, hydrogens last)

bond: length (Å)
C1-C2: 1.539
C2-C3: 1.541
C3-C4: 1.511
C4-C5: 1.540
C5-O6: 1.439
O6-C7: 1.404
C7-C8: 1.502
C8-N9: 1.500
N9-C10: 1.499
C10-C11: 1.529
C11-O12: 1.431
O12-C13: 1.424
C13-C1: 1.539
C11-C4: 1.540
C11-C7: 1.522

angle: value (degrees)
C2-C1-C13: 117.2
C1-C2-C3: 114.4
C2-C3-C4: 107.9
C3-C4-C5: 122.9
C3-C4-C11: 115.8
C5-C4-C11: 103.4
C4-C5-O6: 104.2
C5-O6-C7: 99.3
O6-C7-C8: 128.5
O6-C7-C11: 107.6
C8-C7-C11: 103.1
C7-C8-N9: 97.8
C8-N9-C10: 109.7
N9-C10-C11: 102.6